Bond dissociation enthalpies, calculated (isolated molecules, 298.15 K, some bonds left out, machine-learned potential, ±0.5 kcal/mol)

N#CCBCN:

bond: radicals formed | bond dissociation enthalpy (kcal/mol)
C-H: N#CCB[CH]N + hydrogen atom, [H] | 66.4
C-N: [CH2]BCC#N + amino radical, [NH2] | 75.0
C-H: N#C[CH]BCN + hydrogen atom, [H] | 88.6
C-B: [BH]CC#N + [CH2]N | 96.6
C-B: [CH2]C#N + [BH]CN | 98.3
N-H: N#CCBC[NH] + hydrogen atom, [H] | 98.8
B-H: N#CC[B]CN + hydrogen atom, [H] | 104.9
C-C: [C]#N + [CH2]BCN | 114.9

N#CCCBC1CO1:

C-C: [CH2]C#N + [CH2]BC1CO1 | 75.3
C-H: N#CCCB[C]1CO1 + hydrogen atom, [H] | 85.5
C-H: N#C[CH]CBC1CO1 + hydrogen atom, [H] | 91.6
C-H: N#CC[CH]BC1CO1 + hydrogen atom, [H] | 92.6
C-H: N#CCCBC1[CH]O1 + hydrogen atom, [H] | 102.8
B-H: N#CCC[B]C1CO1 + hydrogen atom, [H] | 104.8
C-B: [CH2]CC#N + [BH]C1CO1 | 105.1
C-B: [BH]CCC#N + [CH]1CO1 | 108.7

N#Cc1ccc(BCCO)cc1:

C-C: [CH2]Bc1ccc(C#N)cc1 + [CH2]O | 78.1
C-H: N#Cc1ccc(BC[CH]O)cc1 + hydrogen atom, [H] | 87.3
C-H: N#Cc1ccc(B[CH]CO)cc1 + hydrogen atom, [H] | 90.1
C-B: [BH]c1ccc(C#N)cc1 + [CH2]CO | 104.1
B-H: N#Cc1ccc([B]CCO)cc1 + hydrogen atom, [H] | 104.8
O-H: N#Cc1ccc(BCC[O])cc1 + hydrogen atom, [H] | 106.2
C-H: N#Cc1c[c]c(BCCO)cc1 + hydrogen atom, [H] | 112.1
C-H: N#Cc1[c]cc(BCCO)cc1 + hydrogen atom, [H] | 114.2
C-B: N#Cc1cc[c]cc1 + [BH]CCO | 118.1
C-C: [C]#N + OCCBc1cc[c]cc1 | 132.9

N#Cc1ccc(BCN)cc1:

C-H: N#Cc1ccc(B[CH]N)cc1 + hydrogen atom, [H] | 68.5
C-N: [CH2]Bc1ccc(C#N)cc1 + amino radical, [NH2] | 75.2
C-B: [BH]c1ccc(C#N)cc1 + [CH2]N | 94.7
N-H: N#Cc1ccc(BC[NH])cc1 + hydrogen atom, [H] | 98.9
B-H: N#Cc1ccc([B]CN)cc1 + hydrogen atom, [H] | 104.8
C-H: N#Cc1c[c]c(BCN)cc1 + hydrogen atom, [H] | 112.2
C-H: N#Cc1[c]cc(BCN)cc1 + hydrogen atom, [H] | 114.0
C-B: N#Cc1cc[c]cc1 + [BH]CN | 118.3
C-C: [C]#N + NCBc1cc[c]cc1 | 132.8

NBCBr:

C-Br: [CH2]BN + bromine atom, [Br] | 67.3
C-H: NB[CH]Br + hydrogen atom, [H] | 92.4
B-H: N[B]CBr + hydrogen atom, [H] | 104.4
C-B: [BH]N + [CH2]Br | 105.2
N-H: [NH]BCBr + hydrogen atom, [H] | 117.8
B-N: amino radical, [NH2] + [BH]CBr | 141.5

NBCOc1ccccc1:

C-O: [CH2]BN + phenoxy radical, [O]c1ccccc1 | 61.1
C-H: NB[CH]Oc1ccccc1 + hydrogen atom, [H] | 87.6
C-O: NBC[O] + phenyl radical, [c]1ccccc1 | 98.1
C-B: [BH]N + [CH2]Oc1ccccc1 | 101.1
B-H: N[B]COc1ccccc1 + hydrogen atom, [H] | 106.8
C-H: NBCOc1c[c]ccc1 + hydrogen atom, [H] | 112.3
C-H: NBCOc1cc[c]cc1 + hydrogen atom, [H] | 113.7
C-H: NBCOc1[c]cccc1 + hydrogen atom, [H] | 114.3
N-H: [NH]BCOc1ccccc1 + hydrogen atom, [H] | 117.1
B-N: amino radical, [NH2] + [BH]COc1ccccc1 | 142.9

NC(=O)BCc1ccccc1:

C-N: amino radical, [NH2] + O=[C]BCc1ccccc1 | 70.5
C-H: NC(=O)B[CH]c1ccccc1 + hydrogen atom, [H] | 81.3
C-B: N[C]=O + [BH]Cc1ccccc1 | 95.3
C-C: [CH2]BC(N)=O + phenyl radical, [c]1ccccc1 | 95.5
B-H: NC(=O)[B]Cc1ccccc1 + hydrogen atom, [H] | 101.8
C-H: NC(=O)BCc1c[c]ccc1 + hydrogen atom, [H] | 112.6
C-H: NC(=O)BCc1[c]cccc1 + hydrogen atom, [H] | 112.8
C-H: NC(=O)BCc1cc[c]cc1 + hydrogen atom, [H] | 112.9
N-H: [NH]C(=O)BCc1ccccc1 + hydrogen atom, [H] | 112.9

NC(=O)CBCCl:

C-Cl: [CH2]BCC(N)=O + chlorine atom, [Cl] | 76.2
C-C: N[C]=O + [CH2]BCCl | 80.7
C-H: NC(=O)CB[CH]Cl + hydrogen atom, [H] | 86.9
C-H: NC(=O)[CH]BCCl + hydrogen atom, [H] | 92.9
C-N: amino radical, [NH2] + O=[C]CBCCl | 98.9
C-B: [CH2]C(N)=O + [BH]CCl | 102.0
C-B: [BH]CC(N)=O + [CH2]Cl | 102.9
B-H: NC(=O)C[B]CCl + hydrogen atom, [H] | 103.5
N-H: [NH]C(=O)CBCCl + hydrogen atom, [H] | 113.2